Calculated proton affinities (isolated molecules, 298.15 K, machine-learned potential, ±0.5 kcal/mol)

C1CC(C2CO2)N=N1

{"ion_formed": "C1CC(C2C[OH+]2)N=N1", "atom": "O", "proton_affinity_kcal_per_mol": 194.8}

CC(=O)NC1CCN=N1

{"ion_formed": "CC(=[OH+])NC1CCN=N1", "atom": "O", "proton_affinity_kcal_per_mol": 215.7}